**Vibrations (calculated, isolated molecules, harmonic)**

NC[C@H]1C[C@@H]1c1ccc(C(F)(F)F)cc1, C11H12F3N

Harmonic vibrations (cm^-1): 10, 37, 62, 86, 112, 149, 173, 220, 245, 270, 292, 377, 398, 402, 414, 448, 484, 536, 584, 608, 624, 646, 746, 753, 802, 827, 840, 852, 859, 909, 924, 945, 975, 989, 999, 1036, 1060, 1072, 1093, 1110, 1112, 1135, 1173, 1178, 1202, 1207, 1213, 1221, 1246, 1299, 1331, 1346, 1360, 1366, 1415, 1448, 1461, 1509, 1518, 1566, 1627, 1655, 1669, 2968, 3071, 3135, 3159, 3166, 3181, 3182, 3209, 3210, 3228, 3502, 3591
Zero-point energy: 5.817 eV
Entropy at 298.15 K (vibrations below 60 cm^-1 counted as 60): 491.4 J/(mol K)
Rotational constants (GHz): 1.937, 0.215, 0.209

O=C1CC[C@H](c2ccccc2)C[C@@H]1CO, C13H16O2

Harmonic vibrations (cm^-1): 32, 55, 68, 103, 143, 171, 202, 238, 276, 285, 300, 362, 410, 449, 467, 499, 535, 542, 590, 618, 628, 706, 712, 739, 774, 814, 858, 859, 898, 925, 931, 968, 987, 1003, 1006, 1019, 1050, 1073, 1078, 1092, 1095, 1114, 1127, 1135, 1173, 1179, 1201, 1220, 1231, 1243, 1269, 1290, 1304, 1319, 1346, 1355, 1361, 1375, 1392, 1403, 1409, 1439, 1476, 1489, 1491, 1503, 1509, 1534, 1632, 1654, 1757, 3010, 3011, 3018, 3028, 3031, 3040, 3079, 3092, 3094, 3120, 3170, 3172, 3187, 3196, 3209, 3800
Zero-point energy: 7.237 eV
Entropy at 298.15 K (vibrations below 60 cm^-1 counted as 60): 479.4 J/(mol K)
Rotational constants (GHz): 1.469, 0.286, 0.269

O=C[C@H]1CCCC[C@H]1S, C7H12OS

Harmonic vibrations (cm^-1): 100, 132, 162, 191, 246, 279, 298, 358, 371, 449, 486, 548, 686, 696, 788, 829, 843, 870, 910, 934, 975, 990, 1052, 1075, 1092, 1104, 1123, 1169, 1224, 1239, 1267, 1304, 1314, 1332, 1357, 1370, 1389, 1392, 1397, 1423, 1487, 1491, 1495, 1507, 1772, 2718, 2916, 2959, 3017, 3023, 3037, 3038, 3080, 3084, 3088, 3092, 3095
Zero-point energy: 4.877 eV
Entropy at 298.15 K (vibrations below 60 cm^-1 counted as 60): 388.6 J/(mol K)
Rotational constants (GHz): 1.903, 1.234, 0.914

CS(=O)(=O)C1CCNCC1, C6H13NO2S

Harmonic vibrations (cm^-1): 51, 110, 166, 200, 231, 251, 277, 316, 357, 408, 429, 461, 483, 520, 556, 711, 792, 835, 848, 872, 923, 932, 968, 973, 1000, 1056, 1075, 1131, 1131, 1169, 1175, 1181, 1232, 1263, 1307, 1317, 1326, 1352, 1355, 1368, 1377, 1389, 1429, 1464, 1464, 1481, 1488, 1497, 1506, 1515, 2942, 2943, 3023, 3049, 3052, 3067, 3094, 3095, 3116, 3117, 3169, 3183, 3544
Zero-point energy: 5.400 eV
Entropy at 298.15 K (vibrations below 60 cm^-1 counted as 60): 409.2 J/(mol K)
Rotational constants (GHz): 2.304, 0.769, 0.688

C#CC/C=C/C=C/C1CC1, C10H12

Harmonic vibrations (cm^-1): 38, 68, 74, 116, 138, 203, 247, 279, 324, 374, 397, 448, 549, 644, 652, 679, 764, 784, 822, 835, 871, 886, 922, 964, 964, 1016, 1022, 1049, 1055, 1080, 1112, 1135, 1186, 1204, 1226, 1239, 1239, 1323, 1334, 1340, 1374, 1412, 1472, 1473, 1515, 1676, 1718, 2179, 3029, 3058, 3132, 3146, 3150, 3150, 3152, 3157, 3162, 3234, 3247, 3464
Zero-point energy: 5.053 eV
Entropy at 298.15 K (vibrations below 60 cm^-1 counted as 60): 431.8 J/(mol K)
Rotational constants (GHz): 4.019, 0.445, 0.415

C#CC/C=C\C=C\C1CC1, C10H12

Harmonic vibrations (cm^-1): 20, 46, 95, 114, 162, 186, 218, 319, 350, 394, 402, 453, 550, 615, 642, 650, 747, 781, 828, 849, 878, 922, 927, 953, 965, 980, 1005, 1012, 1051, 1076, 1130, 1130, 1195, 1205, 1220, 1236, 1272, 1293, 1318, 1341, 1389, 1452, 1474, 1477, 1513, 1666, 1711, 2176, 3040, 3105, 3125, 3145, 3147, 3150, 3164, 3170, 3178, 3232, 3246, 3466
Zero-point energy: 5.056 eV
Entropy at 298.15 K (vibrations below 60 cm^-1 counted as 60): 430.4 J/(mol K)
Rotational constants (GHz): 3.953, 0.417, 0.399